Distorted molecules: calculated positions (Å) and forces (eV/Å, ±0.009); atoms in the order of the SMILES, hydrogens last

# C=C/C=C/OCC(=C)c1ccccc1

Energy above the relaxed shape: 5.378 eV

C1: at (5.486, -0.076, -0.726); force (-5.481, 0.705, 0.415)
C2: at (4.308, 0.648, -0.586); force (5.258, 3.654, 0.386)
C3: at (3.036, 0.164, -0.681); force (-2.648, -0.326, -0.416)
C4: at (1.977, 0.944, -0.750); force (-3.205, 5.366, 0.982)
O5: at (0.555, 0.760, -0.925); force (2.877, -0.386, 1.795)
C6: at (0.209, -0.636, -0.811); force (0.054, 0.779, -6.982)
C7: at (-1.301, -0.805, -0.880); force (1.101, 2.503, 3.757)
C8: at (-1.899, -1.464, -1.840); force (16.099, 2.476, -2.551)
C9: at (-2.017, -0.125, 0.384); force (4.048, -2.895, -3.778)
C10: at (-1.274, 0.001, 1.517); force (-0.585, -0.775, 1.103)
C11: at (-2.035, 0.283, 2.630); force (-0.055, 1.993, 1.154)
C12: at (-3.377, 0.682, 2.582); force (2.098, -2.440, -4.889)
C13: at (-4.024, 0.550, 1.328); force (-3.915, 2.424, 1.906)
C14: at (-3.324, 0.150, 0.298); force (-0.076, -1.454, -6.585)
H15: at (6.417, 0.283, -0.756); force (3.110, 1.634, 0.086)
H16: at (5.349, -1.102, -0.853); force (0.035, -1.583, -0.231)
H17: at (4.358, 1.859, -0.440); force (0.083, -3.076, -0.340)
H18: at (2.817, -0.801, -0.905); force (0.092, -3.165, -0.402)
H19: at (2.117, 2.100, -0.516); force (-0.302, -2.476, -0.782)
H20: at (0.630, -0.914, -1.993); force (-1.054, -0.610, 3.297)
H21: at (0.776, -1.141, -0.087); force (0.413, -0.643, 1.162)
H22: at (-1.197, -1.883, -2.636); force (-1.451, 0.497, 1.002)
H23: at (-2.722, -1.682, -1.775); force (-15.461, -3.951, 0.561)
H24: at (-0.233, -0.261, 1.684); force (-0.195, 0.188, -0.538)
H25: at (-1.445, 0.509, 3.492); force (-0.161, -0.234, 0.927)
H26: at (-3.862, 1.094, 3.321); force (-2.227, 1.812, 4.057)
H27: at (-5.080, 0.925, 1.018); force (1.677, -0.711, 1.525)
H28: at (-3.652, -0.003, -0.877); force (-0.130, 0.694, 3.380)

# COC(=O)[C@H]1C[C@H]1/C=C\C1CC1

Energy above the relaxed shape: 5.766 eV

C1: at (1.723, 3.894, -0.850); force (-0.055, -3.924, -9.001)
O2: at (1.944, 2.394, -1.064); force (0.421, 3.491, 0.618)
C3: at (1.790, 1.838, 0.101); force (-0.120, -3.333, 0.444)
O4: at (1.416, 2.288, 1.156); force (0.029, 1.135, -0.192)
C5: at (2.035, 0.407, -0.094); force (1.668, -3.701, 0.817)
C6: at (2.108, -0.522, 1.310); force (3.671, -0.787, -3.879)
C7: at (1.033, -0.649, 0.399); force (-2.192, 1.365, 1.542)
C8: at (-0.271, -0.347, 1.059); force (-4.286, 1.069, -1.881)
C9: at (-1.527, -0.839, 0.539); force (3.770, 2.138, 2.685)
C10: at (-1.741, -2.021, -0.275); force (3.352, 8.307, -0.705)
C11: at (-3.129, -1.785, -1.107); force (3.411, -3.738, -4.754)
C12: at (-2.826, -2.655, 0.019); force (-8.777, -11.254, 1.318)
H13: at (2.011, 4.177, -1.958); force (-0.589, 0.139, 2.208)
H14: at (0.713, 3.902, -0.818); force (-2.892, 1.116, 1.121)
H15: at (2.364, 4.298, -0.252); force (3.138, 2.166, 4.151)
H16: at (2.744, -0.098, -0.917); force (-1.806, 1.915, 1.775)
H17: at (2.982, -1.146, 1.319); force (-0.005, -0.510, -0.308)
H18: at (2.107, 0.066, 2.110); force (-0.925, 2.318, 3.159)
H19: at (0.997, -1.420, -0.280); force (-0.022, -1.897, -1.050)
H20: at (-0.379, 0.553, 1.777); force (0.571, -1.621, -1.320)
H21: at (-2.435, -0.358, 0.906); force (0.237, -0.222, 0.292)
H22: at (-0.894, -2.276, -0.758); force (2.087, -1.728, -1.729)
H23: at (-2.974, -2.244, -2.321); force (-0.881, 1.450, 4.021)
H24: at (-3.826, -1.067, -0.928); force (-1.113, 2.428, 0.173)
H25: at (-3.505, -2.566, 0.911); force (1.377, 0.180, -0.671)
H26: at (-2.830, -3.914, -0.312); force (-0.069, 3.496, 1.167)

# O=C(O)CCC(=O)/C=C\Br

Energy above the relaxed shape: 9.412 eV

O1: at (-2.245, -1.026, -0.481); force (-1.267, -1.120, 9.000)
C2: at (-1.633, -0.661, -1.378); force (1.162, 3.485, -1.802)
O3: at (-2.180, -1.077, -2.439); force (7.010, 4.873, -9.577)
C4: at (-0.575, 0.477, -1.571); force (-6.335, 0.431, 13.472)
C5: at (0.096, 0.725, -0.125); force (8.284, -0.244, -12.711)
C6: at (0.779, -0.466, 0.245); force (6.129, -6.744, -1.686)
O7: at (0.995, -1.588, -0.500); force (-1.981, 6.052, 3.629)
C8: at (1.712, -0.430, 1.536); force (-2.963, -18.717, -18.621)
C9: at (1.732, 0.270, 2.388); force (4.357, 16.991, 22.938)
Br10: at (1.355, 2.341, 2.586); force (-0.098, -1.903, -0.509)
H11: at (-2.804, -1.601, -2.225); force (-6.849, -5.745, 2.351)
H12: at (-1.093, 1.290, -1.833); force (-2.087, 3.104, -0.974)
H13: at (-0.156, 0.141, -2.260); force (8.170, -4.543, -10.336)
H14: at (-0.510, 0.897, 0.492); force (-9.205, 3.051, 8.809)
H15: at (0.788, 1.686, -0.283); force (-1.065, -2.329, 0.825)
H16: at (2.077, -1.572, 1.828); force (-0.714, 2.900, -1.228)
H17: at (2.451, 0.104, 3.505); force (-2.549, 0.459, -3.576)

# CSCSSCOc1ccccc1

Energy above the relaxed shape: 0.597 eV

C1: at (1.318, 2.548, 2.083); force (1.527, 1.528, 0.007)
S2: at (1.630, 3.406, 0.487); force (-0.013, 0.023, 0.968)
C3: at (0.495, 2.494, -0.514); force (0.301, -0.187, -0.819)
S4: at (-1.207, 2.978, -0.145); force (-0.438, -0.349, -0.212)
S5: at (-2.280, 1.407, -0.966); force (0.350, 0.936, -0.496)
C6: at (-2.339, 0.279, 0.401); force (-0.575, 1.240, 1.881)
O7: at (-1.123, -0.213, 0.845); force (0.734, -0.819, -0.374)
C8: at (-0.486, -1.156, 0.057); force (-0.945, 0.308, -0.962)
C9: at (-0.962, -1.658, -1.171); force (-1.416, 1.123, 0.937)
C10: at (-0.204, -2.602, -1.867); force (-4.584, 1.718, -1.299)
C11: at (0.938, -3.010, -1.418); force (5.679, -1.831, 2.279)
C12: at (1.509, -2.507, -0.206); force (-3.710, 1.153, -1.134)
C13: at (0.732, -1.570, 0.524); force (2.444, -1.350, -0.395)
H14: at (1.986, 3.056, 2.826); force (-0.564, -0.568, -0.643)
H15: at (0.311, 2.649, 2.401); force (-0.886, 0.112, 0.115)
H16: at (1.590, 1.526, 1.969); force (0.208, -0.792, 0.033)
H17: at (0.767, 2.718, -1.554); force (-0.295, 0.001, 0.250)
H18: at (0.630, 1.430, -0.360); force (-0.122, -0.191, 0.095)
H19: at (-3.031, -0.490, 0.122); force (-0.453, -0.602, -0.135)
H20: at (-2.732, 0.843, 1.296); force (0.213, -0.647, -1.001)
H21: at (-1.966, -1.306, -1.530); force (1.308, -0.578, 0.143)
H22: at (-0.652, -2.985, -2.763); force (0.089, -0.196, -0.378)
H23: at (1.530, -3.758, -1.956); force (-0.290, 0.260, 0.082)
H24: at (2.425, -2.850, 0.127); force (1.642, -0.487, 0.672)
H25: at (1.169, -1.158, 1.413); force (-0.205, 0.196, 0.386)

# C=C[C@H](N/C=C\CCl)N(C)C

Energy above the relaxed shape: 0.597 eV

C1: at (-2.527, 1.642, 0.482); force (0.014, -0.019, 0.014)
C2: at (-1.394, 1.285, -0.121); force (-0.049, -0.006, 0.032)
C3: at (-0.668, 0.004, 0.183); force (0.053, -0.016, 0.008)
N4: at (0.742, 0.305, 0.366); force (-0.106, 0.141, -0.150)
C5: at (1.574, -0.713, 0.789); force (0.183, -0.111, 0.147)
C6: at (2.809, -0.524, 1.281); force (-0.057, -0.617, -0.392)
C7: at (3.419, 0.822, 1.387); force (2.213, -2.273, -3.329)
Cl8: at (2.727, 1.730, 2.517); force (-2.851, 3.662, 4.705)
N9: at (-0.795, -1.026, -0.843); force (-0.021, 0.013, 0.004)
C10: at (-2.114, -1.630, -0.837); force (0.022, -0.010, -0.002)
C11: at (-0.436, -0.570, -2.177); force (-0.006, -0.022, -0.020)
H12: at (-3.043, 2.555, 0.221); force (-0.002, 0.005, -0.001)
H13: at (-2.965, 1.027, 1.259); force (0.011, 0.012, -0.018)
H14: at (-0.965, 1.913, -0.892); force (0.013, 0.012, -0.017)
H15: at (-1.106, -0.432, 1.090); force (-0.008, -0.001, 0.002)
H16: at (0.900, 1.189, 0.827); force (-0.036, -0.022, -0.010)
H17: at (1.167, -1.706, 0.660); force (-0.010, -0.005, 0.044)
H18: at (3.378, -1.380, 1.611); force (0.006, -0.031, -0.058)
H19: at (4.467, 0.784, 1.656); force (0.294, -0.346, -0.476)
H20: at (3.299, 1.400, 0.473); force (0.338, -0.395, -0.495)
H21: at (-2.127, -2.456, -1.547); force (-0.003, 0.010, 0.008)
H22: at (-2.912, -0.926, -1.112); force (-0.004, 0.006, -0.007)
H23: at (-2.332, -2.026, 0.155); force (-0.004, -0.001, -0.001)
H24: at (0.527, -0.066, -2.140); force (0.000, 0.002, 0.002)
H25: at (-1.181, 0.111, -2.611); force (0.007, -0.004, 0.004)
H26: at (-0.351, -1.437, -2.831); force (0.004, 0.017, 0.011)

# CC(=O)C/C=C\CCCO

Energy above the relaxed shape: 0.628 eV

C1: at (3.258, 0.559, -0.679); force (0.040, 0.003, 0.010)
C2: at (1.773, 0.658, -0.887); force (-0.089, -0.150, -0.120)
O3: at (1.209, 1.733, -0.920); force (-0.017, 0.070, 0.006)
C4: at (1.011, -0.645, -1.038); force (1.000, -0.425, 1.058)
C5: at (0.867, -1.283, 0.386); force (-9.198, 2.253, -4.523)
C6: at (-0.436, -1.463, 0.874); force (3.096, -0.083, 0.009)
C7: at (-1.781, -1.170, 0.285); force (0.282, 0.063, -0.180)
C8: at (-2.453, 0.043, 0.935); force (0.020, 0.045, -0.006)
C9: at (-1.703, 1.335, 0.671); force (-0.021, 0.010, -0.001)
O10: at (-1.633, 1.573, -0.725); force (-0.003, -0.001, 0.009)
H11: at (3.485, -0.159, 0.109); force (0.013, 0.012, -0.005)
H12: at (3.669, 1.533, -0.433); force (0.006, -0.003, 0.008)
H13: at (3.718, 0.186, -1.595); force (-0.006, 0.008, 0.012)
H14: at (1.610, -1.332, -1.641); force (0.003, 0.073, -0.110)
H15: at (0.078, -0.435, -1.553); force (-0.125, -0.165, 0.353)
H16: at (1.643, -1.522, 0.887); force (5.151, -1.620, 3.375)
H17: at (-0.442, -1.885, 1.875); force (-0.232, -0.042, 0.089)
H18: at (-1.711, -0.990, -0.786); force (-0.019, 0.010, -0.019)
H19: at (-2.419, -2.045, 0.424); force (0.054, -0.010, 0.028)
H20: at (-2.535, -0.103, 2.015); force (-0.005, -0.010, 0.017)
H21: at (-3.466, 0.139, 0.541); force (0.020, -0.021, -0.002)
H22: at (-0.697, 1.275, 1.095); force (0.007, -0.003, -0.003)
H23: at (-2.221, 2.164, 1.162); force (0.010, -0.016, -0.006)
H24: at (-0.719, 1.800, -0.934); force (0.011, -0.001, 0.001)

# C#C/C=N/OC(=O)CCF

Energy above the relaxed shape: 1.531 eV

C1: at (3.975, -2.995, 0.616); force (6.046, -2.953, 0.211)
C2: at (2.953, -2.467, 0.582); force (-8.601, 2.942, 0.556)
C3: at (1.514, -1.954, 0.680); force (5.049, 0.855, -1.524)
N4: at (1.448, -0.817, 0.077); force (-2.444, -0.695, 0.751)
O5: at (-0.008, -0.474, 0.268); force (1.023, 0.799, -0.405)
C6: at (-0.327, 0.698, -0.302); force (3.301, 3.502, -4.129)
O7: at (0.485, 1.458, -1.027); force (-3.966, -3.899, 3.932)
C8: at (-1.788, 1.043, -0.140); force (-0.208, -3.099, 1.498)
C9: at (-2.134, 2.341, -0.737); force (-3.256, -2.624, -2.391)
F10: at (-3.550, 2.474, -0.590); force (0.796, 0.211, 0.180)
H11: at (4.938, -3.454, 0.667); force (-0.226, 0.146, -0.102)
H12: at (0.761, -2.431, 1.238); force (-0.819, -0.589, 0.412)
H13: at (-2.452, 0.157, -0.452); force (1.082, 1.358, -0.427)
H14: at (-2.021, 0.952, 0.938); force (0.268, 0.737, -0.175)
H15: at (-2.000, 2.280, -1.823); force (0.458, 0.546, 0.430)
H16: at (-1.687, 3.099, -0.251); force (1.495, 2.763, 1.184)

# CC(=O)/C=C/c1ccc(N)cc1

Energy above the relaxed shape: 9.276 eV

C1: at (3.154, -1.631, -2.191); force (1.411, -3.032, 1.067)
C2: at (3.351, -0.321, -1.345); force (-11.677, -9.231, -2.218)
O3: at (4.350, 0.117, -1.337); force (12.224, 6.926, 1.033)
C4: at (2.127, 0.059, -0.678); force (5.051, 6.079, 3.177)
C5: at (0.961, -0.401, -0.636); force (-6.981, -4.493, -0.743)
C6: at (-0.326, 0.033, 0.090); force (1.546, -6.706, -5.738)
C7: at (-1.536, -0.892, -0.209); force (0.366, 28.091, 22.282)
C8: at (-2.581, -0.254, 0.543); force (-0.467, -2.639, -0.210)
C9: at (-2.538, 0.883, 1.566); force (10.683, -4.351, -7.288)
N10: at (-3.647, 1.291, 1.866); force (-12.587, 2.474, 7.616)
C11: at (-1.312, 1.582, 1.529); force (-2.959, 2.000, 3.005)
C12: at (-0.251, 1.150, 0.722); force (-6.462, 0.634, 3.234)
H13: at (2.943, -2.662, -1.570); force (-0.324, 2.778, -1.190)
H14: at (4.142, -1.965, -2.619); force (-0.859, 0.978, 0.121)
H15: at (2.451, -1.455, -2.987); force (-0.431, -0.352, -0.186)
H16: at (2.380, 0.980, 0.013); force (-0.681, -1.419, -1.274)
H17: at (0.697, -1.360, -1.205); force (0.806, 1.311, 0.454)
H18: at (-1.512, -1.487, -0.707); force (0.468, -21.591, -17.892)
H19: at (-3.577, -0.780, 0.464); force (0.745, 0.833, 0.201)
H20: at (-3.843, 1.937, 2.758); force (1.320, -1.400, -2.733)
H21: at (-4.339, 0.465, 2.099); force (1.485, 2.091, -1.042)
H22: at (-1.386, 2.543, 2.291); force (1.001, -2.226, -2.255)
H23: at (0.540, 1.619, 0.946); force (6.322, 3.249, 0.580)